Enthalpies of homolysis, computed (isolated molecules, 298.15 K, machine-learned potential, ±0.5 kcal/mol)

**CP(C)C(CO)CO**

bond: radicals formed, enthalpy of homolysis (kcal/mol)
O-H: CP(C)C(C[O])CO + [H], 106.7
C-H: [CH2]P(C)C(CO)CO + [H], 97.4
C-H: CP(C)[C](CO)CO + [H], 95.0
C-H: CP(C)C([CH]O)CO + [H], 94.5
C-O: [CH2]C(CO)P(C)C + [OH], 93.9
C-C: CP(C)[CH]CO + [CH2]O, 83.1
C-P: [CH3] + C[P]C(CO)CO, 74.5
C-P: C[P]C + OC[CH]CO, 73.1

**CS(=O)C(CO)CO**

O-H: CS(=O)C(C[O])CO + [H], 106.4
C-H: [CH2]S(=O)C(CO)CO + [H], 100.7
C-H: CS(=O)[C](CO)CO + [H], 98.3
C-H: CS(=O)C([CH]O)CO + [H], 93.2
C-O: [CH2]C(CO)S(C)=O + [OH], 92.8
C-C: CS(=O)[CH]CO + [CH2]O, 85.9
C-S: C[S]=O + OC[CH]CO, 56.4
C-S: [CH3] + O=[S]C(CO)CO, 55.3

**N#CCC(CO)CO**

C-C: [C]#N + [CH2]C(CO)CO, 122.2
O-H: N#CCC(C[O])CO + [H], 106.7
C-H: N#CC[C](CO)CO + [H], 100.5
C-H: N#CCC([CH]O)CO + [H], 96.4
C-O: [CH2]C(CO)CC#N + [OH], 95.8
C-H: N#C[CH]C(CO)CO + [H], 94.0
C-C: N#CC[CH]CO + [CH2]O, 89.3
C-C: [CH2]C#N + OC[CH]CO, 84.9

**NC(=O)C(CO)CO**

N-H: [NH]C(=O)C(CO)CO + [H], 112.8
O-H: NC(=O)C(C[O])CO + [H], 105.0
C-N: [NH2] + O=[C]C(CO)CO, 101.1
C-O: [CH2]C(CO)C(N)=O + [OH], 95.9
C-H: NC(=O)C([CH]O)CO + [H], 95.2
C-H: NC(=O)[C](CO)CO + [H], 95.0
C-C: N[C]=O + OC[CH]CO, 90.7
C-C: NC(=O)[CH]CO + [CH2]O, 84.0

**NC(CO)CO**

O-H: NC(C[O])CO + [H], 104.4
N-H: [NH]C(CO)CO + [H], 101.3
C-O: [CH2]C(N)CO + [OH], 94.9
C-H: NC([CH]O)CO + [H], 93.6
C-H: N[C](CO)CO + [H], 92.0
C-N: [NH2] + OC[CH]CO, 89.3
C-C: N[CH]CO + [CH2]O, 81.9

**OCC(CO)C(F)F**

C-F: OCC([CH]F)CO + [F], 120.6
O-H: [O]CC(CO)C(F)F + [H], 106.0
C-H: OCC(CO)[C](F)F + [H], 101.4
C-H: OC[C](CO)C(F)F + [H], 99.4
C-H: O[CH]C(CO)C(F)F + [H], 95.8
C-C: OC[CH]CO + F[CH]F, 94.9
C-O: [OH] + [CH2]C(CO)C(F)F, 94.7
C-C: [CH2]O + OC[CH]C(F)F, 88.5

**OCC(CO)C1CO1**

O-H: [O]CC(CO)C1CO1 + [H], 105.8
C-H: OCC(CO)C1[CH]O1 + [H], 103.6
C-H: OCC(CO)[C]1CO1 + [H], 102.9
C-C: OC[CH]CO + [CH]1CO1, 96.6
C-H: OC[C](CO)C1CO1 + [H], 95.7
C-O: [OH] + [CH2]C(CO)C1CO1, 94.5
C-H: O[CH]C(CO)C1CO1 + [H], 93.0
C-C: [CH2]O + OC[CH]C1CO1, 85.2

**OCC(CO)CO**

O-H: [O]CC(CO)CO + [H], 104.8
C-H: OC[C](CO)CO + [H], 96.9
C-O: [OH] + [CH2]C(CO)CO, 95.1
C-H: O[CH]C(CO)CO + [H], 92.1
C-C: [CH2]O + OC[CH]CO, 87.9